Enthalpies of isomers (calculated, gas phase, 298.15 K, ±0.3 kcal/mol):

**C7H12O2**

{"isomer": "C=CO[C@H](C=C)COC", "relative_enthalpy_kcal_per_mol": 49.8}
{"isomer": "C=CO[C@H](C=C)CCO", "relative_enthalpy_kcal_per_mol": 38.3}
{"isomer": "CC(=O)C/C=C/CCO", "relative_enthalpy_kcal_per_mol": 13.4}
{"isomer": "COC(=O)/C=C/C(C)C", "relative_enthalpy_kcal_per_mol": 2.7}
{"isomer": "CCCC(=O)C(=O)CC", "relative_enthalpy_kcal_per_mol": 1.4}
{"isomer": "CC(=O)C(=O)CC(C)C", "relative_enthalpy_kcal_per_mol": 0.0}

**C7H10O6S**

{"isomer": "COC(=O)[C@H]1C[C@@H](S(C)(=O)=O)C(=O)O1", "relative_enthalpy_kcal_per_mol": 0.4}
{"isomer": "COC(=O)[C@H]1C[C@H](S(C)(=O)=O)C(=O)O1", "relative_enthalpy_kcal_per_mol": 0.0}

**C11H13FO3**

{"isomer": "CO[C@](O)(Cc1ccc(F)cc1)[C@@H]1CO1", "relative_enthalpy_kcal_per_mol": 1.5}
{"isomer": "CO[C@](O)(Cc1ccc(F)cc1)[C@H]1CO1", "relative_enthalpy_kcal_per_mol": 0.0}

**C5H9NO3**

{"isomer": "C/C(=C\\CCO)[N+](=O)[O-]", "relative_enthalpy_kcal_per_mol": 91.2}
{"isomer": "CO[C@H](O)[C@@H](O)CC#N", "relative_enthalpy_kcal_per_mol": 29.7}
{"isomer": "N[C@H](O)CC(=O)CC=O", "relative_enthalpy_kcal_per_mol": 23.8}
{"isomer": "CC(=O)[C@H](O)C(=O)CN", "relative_enthalpy_kcal_per_mol": 22.4}
{"isomer": "NC(=O)/C=C\\[C@H](O)CO", "relative_enthalpy_kcal_per_mol": 19.7}
{"isomer": "C[C@H](O)C(=O)CC(N)=O", "relative_enthalpy_kcal_per_mol": 3.4}
{"isomer": "CC(=O)N[C@H](O)C(C)=O", "relative_enthalpy_kcal_per_mol": 2.9}
{"isomer": "CC(=O)C[C@H](O)C(N)=O", "relative_enthalpy_kcal_per_mol": 0.0}